Calculated isomers (gas phase, 298.15 K)

C7H7NO3S (±2 kJ/mol):

| isomer | relative enthalpy (kJ/mol) |
| --- | --- |
| NS(=O)(=O)c1ccccc1C=O | 102.2 |
| CC(=O)NC(=O)c1ccc(O)s1 | 19.9 |
| COC(=O)c1ccc(C(N)=O)s1 | 0.0 |
| CS(=O)(=O)c1cnccc1C=O | 159.4 |
| C=C(S)c1oc(C(=O)O)nc1C | 94.3 |
| C[S@@](=O)c1ccc([N+](=O)[O-])cc1 | 395.0 |

C11H13NO5S (±1.2 kJ/mol):

| isomer | relative enthalpy (kJ/mol) |
| --- | --- |
| COc1ccc(/C=N\OC(=O)CS(C)(=O)=O)cc1 | 5.1 |
| COc1ccc(/C=N/OC(=O)CS(C)(=O)=O)cc1 | 0.0 |

C6H11NO2 (±1.7 kJ/mol):

| isomer | relative enthalpy (kJ/mol) |
| --- | --- |
| CCC(=O)CNC(C)=O | 36.2 |
| CC/C(C[C@@H]1CO1)=N/O | 346.7 |
| CCCC(=O)NC(C)=O | 0.0 |

C12H14O (±2 kJ/mol):

| isomer | relative enthalpy (kJ/mol) |
| --- | --- |
| CC/C=C/C=C/C=C/c1ccco1 | 135.7 |
| C(/C=C/C1CCC1)=C\c1ccco1 | 179.5 |
| CCCC(=O)/C=C/c1ccccc1 | 0.0 |
| Cc1ccc(/C=C/C=C/CO)cc1 | 54.1 |
| CC/C=C/C=C\Oc1ccccc1 | 90.2 |
| CO/C=C/C=C/c1ccc(C)cc1 | 79.6 |

C4H5BClN3O3 (±2 kJ/mol):

| isomer | relative enthalpy (kJ/mol) |
| --- | --- |
| CC(=O)n1nc(Cl)nc1B(O)O | 0.0 |
| ONc1cc(B(O)O)c(Cl)nn1 | 243.3 |

C5H6F3NO4 (±2 kJ/mol):

| isomer | relative enthalpy (kJ/mol) |
| --- | --- |
| NC(=O)CC(=O)[C@@H](O)OC(F)(F)F | 53.7 |
| O=C(C[C@@H](O)[N+](=O)[O-])CC(F)(F)F | 350.5 |
| CC(=O)O[C@@H](C[N+](=O)[O-])C(F)(F)F | 330.8 |
| COC(=O)/C(COC(F)(F)F)=N/O | 268.5 |
| O=C(O)CC(=O)NCOC(F)(F)F | 0.0 |